## Conformers, calculated (gas phase, atoms numbered as in the SMILES, hydrogens last, machine-learned potential, ±0.004 eV)

### O=C(CCCO)Cc1ccco1

conformer: shape | energy above the lowest (eV)
1: O1-C2-C3-C4 -83°; C2-C3-C4-C5 48°; C3-C4-C5-O6 51°; C4-C5-O6-H19 -77°; O1-C2-C7-C8 123°; hydrogen bond O6-H···O1 2.13 Å | 0.000
2: O1-C2-C3-C4 27°; C2-C3-C4-C5 63°; C3-C4-C5-O6 58°; C4-C5-O6-H19 -84°; O1-C2-C7-C8 -129° | 0.039
3: O1-C2-C3-C4 -110°; C2-C3-C4-C5 63°; C3-C4-C5-O6 -68°; C4-C5-O6-H19 86°; O1-C2-C7-C8 -146° | 0.040
4: O1-C2-C3-C4 -11°; C2-C3-C4-C5 -69°; C3-C4-C5-O6 -58°; C4-C5-O6-H19 -180°; O1-C2-C7-C8 -142° | 0.043
5: O1-C2-C3-C4 -83°; C2-C3-C4-C5 52°; C3-C4-C5-O6 49°; C4-C5-O6-H19 -79°; O1-C2-C7-C8 -119°; hydrogen bond O6-H···O1 2.16 Å | 0.050

### O=C(CCCl)CC1CC1

1: O1-C2-C3-C4 -5°; C2-C3-C4-Cl5 -180°; O1-C2-C6-C7 -11°; C2-C6-C7-C8 -89° | 0.000
2: O1-C2-C3-C4 -2°; C2-C3-C4-Cl5 -180°; O1-C2-C6-C7 -111°; C2-C6-C7-C8 -159° | 0.006
3: O1-C2-C3-C4 -60°; C2-C3-C4-Cl5 -66°; O1-C2-C6-C7 5°; C2-C6-C7-C8 85° | 0.007
4: O1-C2-C3-C4 -5°; C2-C3-C4-Cl5 -180°; O1-C2-C6-C7 -120°; C2-C6-C7-C8 145° | 0.008
5: O1-C2-C3-C4 34°; C2-C3-C4-Cl5 73°; O1-C2-C6-C7 -103°; C2-C6-C7-C8 76° | 0.015

### O=C(CCCl)C[C@H]1CO1

1: O1-C2-C3-C4 -3°; C2-C3-C4-Cl5 179°; O1-C2-C6-C7 82°; C2-C6-C7-C8 -38° | 0.000
2: O1-C2-C3-C4 4°; C2-C3-C4-Cl5 -177°; O1-C2-C6-C7 -89°; C2-C6-C7-C8 -143° | 0.002
3: O1-C2-C3-C4 -139°; C2-C3-C4-Cl5 57°; O1-C2-C6-C7 -112°; C2-C6-C7-C8 -147° | 0.018
4: O1-C2-C3-C4 -1°; C2-C3-C4-Cl5 -180°; O1-C2-C6-C7 0°; C2-C6-C7-C8 93° | 0.024
5: O1-C2-C3-C4 -59°; C2-C3-C4-Cl5 -65°; O1-C2-C6-C7 1°; C2-C6-C7-C8 92° | 0.024